**Geometry and vibrations (calculated, isolated molecules, Å, at the energy minimum)**

**O=C(O)CC(=O)Oc1ccc(Cl)cc1, C9H7ClO4**

21
C9H7ClO4
C 0.430 -1.005 -1.147
C 1.760 1.543 2.387
C 0.198 -1.769 -2.283
C -0.064 0.095 1.577
O -0.334 0.691 0.389
Cl -1.294 -2.596 -4.375
C -1.763 -0.010 -1.375
H 1.362 -1.080 -0.607
H 0.947 -2.456 -2.646
C 0.321 1.139 2.588
C -0.559 -0.139 -0.707
C -1.011 -1.644 -2.957
O 2.523 1.040 1.609
C -1.993 -0.769 -2.517
H -0.307 2.023 2.498
H -2.508 0.680 -1.006
H 3.028 2.743 3.045
O -0.120 -1.081 1.782
H 0.211 0.730 3.590
H -2.923 -0.684 -3.058
O 2.096 2.549 3.213

Harmonic vibrations (cm^-1): 22, 30, 43, 66, 84, 148, 176, 270, 277, 342, 393, 421, 426, 430, 513, 518, 580, 612, 639, 660, 693, 717, 784, 816, 829, 867, 908, 946, 962, 977, 986, 1036, 1114, 1118, 1160, 1180, 1185, 1240, 1272, 1305, 1321, 1328, 1412, 1435, 1458, 1528, 1638, 1644, 1819, 1837, 3092, 3150, 3206, 3208, 3220, 3221, 3767
Zero-point energy: 389 kJ/mol
Entropy at 298.15 K (vibrations below 60 cm^-1 counted as 60): 477.9 J/(mol K)
Rotational constants (GHz): 2.053, 0.234, 0.226

**O=C[C@@H](/C=C/C1CC1)c1ccc(F)cc1, C13H13FO**

28
C13H13FO
H -2.224 2.592 -2.485
H -1.052 -4.013 0.449
F 0.809 -5.322 1.659
H 3.030 -1.432 1.506
C -1.857 3.958 -0.778
C 2.133 -1.990 1.276
C 0.897 -4.026 1.319
H -2.349 2.288 0.588
H -0.967 4.364 -1.235
H -0.902 -1.604 -0.170
H -3.682 2.875 -1.432
C 2.052 -3.331 1.631
C -0.546 1.770 -0.496
H 0.980 -0.419 -1.938
C -0.072 -2.088 0.329
H 0.018 2.004 -1.396
H -0.652 0.641 1.262
H -2.419 4.654 -0.175
H 2.860 -3.835 2.140
C -2.608 2.900 -1.524
C -1.794 2.524 -0.309
C 1.205 0.095 0.204
C 1.657 0.113 -1.243
O 2.665 0.642 -1.637
C -0.170 -3.432 0.672
C 1.075 -1.353 0.628
C -0.083 0.859 0.364
H 1.997 0.566 0.791

Harmonic vibrations (cm^-1): 26, 34, 58, 61, 88, 115, 138, 215, 228, 262, 291, 370, 386, 420, 424, 442, 459, 530, 543, 611, 648, 734, 775, 782, 820, 833, 836, 850, 865, 884, 925, 958, 971, 980, 994, 1003, 1034, 1037, 1054, 1079, 1113, 1118, 1131, 1178, 1198, 1205, 1210, 1222, 1264, 1267, 1282, 1303, 1320, 1337, 1346, 1408, 1415, 1449, 1474, 1514, 1550, 1643, 1657, 1712, 1777, 2919, 3057, 3125, 3143, 3146, 3150, 3170, 3182, 3185, 3216, 3216, 3233, 3246
Zero-point energy: 591 kJ/mol
Entropy at 298.15 K (vibrations below 60 cm^-1 counted as 60): 501.9 J/(mol K)
Rotational constants (GHz): 1.220, 0.254, 0.225

**O[C@@H]1CC[C@@H]2SCC[C@H]3C[C@@H]3[C@H]2C1, C11H18OS**

31
C11H18OS
C -0.512 -0.166 -0.223
C 1.353 2.819 -0.968
H 0.932 0.320 -1.770
C -0.735 1.619 -2.267
H 2.933 2.671 0.544
H -0.654 2.432 -0.264
H -1.379 0.320 0.232
C 0.602 -0.257 0.836
C -0.915 -1.573 -0.659
H -1.814 1.663 -2.222
C -0.302 -2.469 1.599
H -2.880 -2.350 1.748
C 0.138 -1.074 2.038
H -0.317 1.737 -3.256
H 0.942 -1.148 2.771
C -1.369 -2.424 0.514
H -0.064 -2.064 -1.139
H 2.696 1.206 -0.391
H -1.718 -1.514 -1.396
S 1.230 1.340 1.477
H -0.675 -3.034 2.458
H -0.696 -0.556 2.516
H -1.574 -3.441 0.164
H 1.464 -0.758 0.378
C 0.007 2.162 -1.077
H 1.889 2.797 -1.919
C 0.007 0.692 -1.338
O -2.577 -1.837 0.996
C 2.175 2.040 0.081
H 0.559 -3.020 1.211
H 1.256 3.865 -0.673

Harmonic vibrations (cm^-1): 84, 91, 148, 192, 208, 236, 263, 276, 288, 323, 344, 363, 409, 420, 436, 468, 500, 527, 678, 695, 746, 777, 803, 838, 845, 900, 903, 927, 942, 965, 974, 980, 1006, 1018, 1059, 1066, 1082, 1090, 1107, 1117, 1127, 1140, 1162, 1198, 1211, 1224, 1228, 1240, 1255, 1262, 1280, 1296, 1303, 1322, 1343, 1355, 1372, 1378, 1386, 1400, 1413, 1433, 1459, 1463, 1476, 1489, 1494, 1497, 1521, 2991, 3003, 3021, 3030, 3033, 3043, 3047, 3051, 3064, 3081, 3086, 3095, 3102, 3109, 3133, 3164, 3223, 3839
Zero-point energy: 723 kJ/mol
Entropy at 298.15 K (vibrations below 60 cm^-1 counted as 60): 444.6 J/(mol K)
Rotational constants (GHz): 1.201, 0.543, 0.416

**C[Si](C)(C)COc1n[nH]cc1[C@@H](O)S, C8H16N2O2SSi**

30
C8H16N2O2SSi
C 0.693 -2.664 2.797
H 2.269 0.265 3.050
O -0.198 -0.058 -0.466
C -0.981 -0.091 2.748
H 2.835 -0.518 1.574
H -1.156 3.173 -2.683
C -0.439 -0.075 -1.789
H -1.080 1.151 -4.736
H -1.910 -0.656 2.664
H 1.860 0.947 1.473
H -0.795 0.090 3.808
S 1.116 3.019 -1.915
C -0.874 0.633 -3.815
H -0.878 -1.369 -4.507
H 0.829 -1.858 -0.366
H -0.949 1.905 -0.205
H -1.134 0.877 2.270
H 0.935 -2.529 3.852
H 0.854 4.237 -1.425
Si 0.442 -1.011 1.968
N -0.774 -0.711 -3.760
C -0.661 1.102 -2.540
H -0.205 -3.280 2.740
H -0.877 -1.955 0.037
C 1.996 0.015 2.024
C -0.644 2.494 -2.007
O -1.295 2.605 -0.771
N -0.510 -1.176 -2.514
C 0.020 -1.341 0.157
H 1.512 -3.220 2.338

Harmonic vibrations (cm^-1): 16, 23, 46, 59, 94, 114, 128, 137, 153, 158, 168, 189, 196, 232, 242, 265, 283, 294, 325, 387, 422, 447, 474, 507, 616, 648, 678, 680, 684, 705, 711, 717, 723, 749, 781, 818, 821, 836, 868, 884, 886, 918, 946, 1029, 1070, 1079, 1180, 1233, 1242, 1257, 1278, 1290, 1292, 1298, 1312, 1350, 1430, 1457, 1459, 1461, 1464, 1469, 1472, 1477, 1482, 1499, 1546, 1636, 2695, 3022, 3028, 3028, 3028, 3070, 3110, 3111, 3112, 3113, 3114, 3114, 3115, 3264, 3704, 3758
Zero-point energy: 623 kJ/mol
Entropy at 298.15 K (vibrations below 60 cm^-1 counted as 60): 571.3 J/(mol K)
Rotational constants (GHz): 0.780, 0.324, 0.268

**O/N=C(/O)Cc1ccc(C(F)(F)F)cc1, C9H8F3NO2**

23
C9H8F3NO2
C -0.487 -0.797 -0.619
C -0.253 1.420 0.282
H -0.164 -1.562 -1.311
C 0.151 0.444 -0.624
C -3.057 -0.344 2.101
C 1.294 0.705 -1.576
F -3.009 -1.590 2.589
H 1.376 1.771 -1.779
N 3.196 -0.852 -1.168
F -4.241 -0.221 1.482
H 3.930 0.734 0.240
C -1.285 1.170 1.178
H 1.137 0.175 -2.512
H 0.245 2.380 0.290
H 3.073 -2.432 -2.143
H -2.010 -2.015 0.275
C -1.915 -0.067 1.171
C 2.589 0.253 -0.983
H -1.595 1.931 1.880
O 2.479 -1.685 -2.056
F -3.075 0.491 3.143
O 3.140 1.144 -0.131
C -1.518 -1.053 0.272

Harmonic vibrations (cm^-1): 5, 18, 43, 51, 116, 157, 230, 253, 279, 313, 344, 359, 396, 407, 421, 450, 488, 516, 570, 584, 602, 610, 646, 684, 745, 781, 829, 856, 859, 898, 949, 978, 993, 1001, 1040, 1091, 1125, 1170, 1176, 1206, 1207, 1229, 1238, 1330, 1336, 1351, 1359, 1394, 1436, 1453, 1484, 1560, 1632, 1668, 1745, 3080, 3146, 3189, 3192, 3208, 3216, 3779, 3853
Zero-point energy: 433 kJ/mol
Entropy at 298.15 K (vibrations below 60 cm^-1 counted as 60): 487.9 J/(mol K)
Rotational constants (GHz): 1.442, 0.263, 0.245